Geometry and vibrations (computed, gas phase, Å, at the energy minimum)

CSC[C@](O)(C#N)OC(C)=O, C6H9NO3S

Harmonic vibrations (cm^-1): 55, 61, 86, 97, 103, 130, 173, 179, 199, 237, 287, 361, 381, 399, 474, 554, 583, 616, 635, 663, 724, 762, 826, 836, 943, 983, 990, 1034, 1051, 1076, 1100, 1154, 1251, 1294, 1306, 1365, 1414, 1424, 1452, 1477, 1478, 1486, 1497, 1794, 2289, 3052, 3069, 3079, 3143, 3144, 3145, 3159, 3187, 3730
Zero-point energy: 395 kJ/mol
Entropy at 298.15 K (vibrations below 60 cm^-1 counted as 60): 471.0 J/(mol K)
Rotational constants (GHz): 1.545, 0.646, 0.587

20
C6H9NO3S
C 0.0365 -1.3383 -1.7774
C -0.4530 2.6242 2.0223
C 1.2062 0.8174 -0.2780
H -1.6880 -2.5240 -2.1280
O 1.2025 -1.3663 -2.0836
H 0.6623 0.1958 2.3597
N 1.6797 1.7955 -0.6713
H -1.1815 3.4295 2.0795
H -1.7610 -0.9063 -2.8116
O -0.3936 -0.9087 -0.5683
H -0.0118 2.4790 3.0057
H 0.3102 2.8847 1.2952
O 1.5859 -1.3554 0.5904
C -0.0892 -0.0982 1.6297
C 0.6167 -0.4119 0.3194
C -1.1079 -1.7592 -2.6395
H 2.0328 -1.5462 -0.2456
H -0.7264 -2.1380 -3.5804
S -1.3751 1.1561 1.5231
H -0.5450 -1.0298 1.9588

CSC[C@](O)(C#N)c1ccc(C(F)(F)F)cc1, C11H10F3NOS

Harmonic vibrations (cm^-1): 5, 27, 39, 46, 91, 112, 120, 148, 178, 189, 209, 242, 269, 281, 334, 398, 405, 410, 425, 450, 486, 524, 530, 584, 598, 610, 642, 679, 705, 722, 748, 779, 799, 852, 857, 867, 947, 980, 983, 998, 1001, 1037, 1075, 1093, 1122, 1140, 1180, 1207, 1210, 1225, 1254, 1286, 1334, 1344, 1359, 1367, 1404, 1443, 1446, 1477, 1495, 1558, 1632, 1670, 2282, 3056, 3062, 3125, 3147, 3174, 3184, 3208, 3216, 3228, 3684
Zero-point energy: 508 kJ/mol
Entropy at 298.15 K (vibrations below 60 cm^-1 counted as 60): 547.9 J/(mol K)
Rotational constants (GHz): 1.110, 0.171, 0.166

27
C11H10F3NOS
C 0.3269 4.3962 -0.9114
C 0.5356 0.6280 -1.0420
F 0.8544 4.5991 -2.1220
H 0.2896 -4.4116 -0.1284
H -1.9624 -2.2064 1.2140
C -0.9496 2.5893 0.2499
H 1.0970 -0.1323 -1.5686
C 0.0392 2.9458 -0.6593
N -0.4490 -2.6749 -1.9565
H 1.8732 -4.1066 0.6306
H -1.5360 3.3539 0.7378
C -1.1938 1.2486 0.5174
F 1.2005 4.8857 -0.0187
H 0.8047 -5.3585 1.2811
C -0.5609 -2.0211 -1.0093
C 0.8357 -4.3801 0.8077
H 1.3972 -1.6183 0.7762
C -0.6720 -1.1959 0.2213
H -1.9697 0.9616 1.2096
O -1.9512 -1.3420 0.7772
H 1.5400 2.2483 -2.0250
C -0.4506 0.2648 -0.1281
C 0.4083 -1.6358 1.2337
S 0.0947 -3.2398 1.9954
F -0.7764 5.1457 -0.8233
H 0.3904 -0.9115 2.0476
C 0.7843 1.9677 -1.3068

CSC[C@](O)(C#N)c1ccncc1, C9H10N2OS

Harmonic vibrations (cm^-1): 30, 43, 80, 99, 124, 158, 186, 222, 256, 263, 310, 369, 382, 432, 459, 524, 540, 597, 662, 675, 704, 725, 751, 783, 839, 856, 890, 954, 982, 985, 1000, 1008, 1008, 1074, 1092, 1108, 1134, 1227, 1241, 1247, 1273, 1289, 1361, 1367, 1405, 1442, 1445, 1476, 1495, 1531, 1613, 1644, 2282, 3058, 3063, 3127, 3148, 3174, 3177, 3179, 3194, 3227, 3688
Zero-point energy: 465 kJ/mol
Entropy at 298.15 K (vibrations below 60 cm^-1 counted as 60): 472.0 J/(mol K)
Rotational constants (GHz): 1.472, 0.418, 0.384

23
C9H10N2OS
C 1.3251 -2.1055 2.4504
C 0.6658 -0.4406 0.8722
C -1.9854 1.8116 -2.5834
C 0.3507 1.7010 -0.2771
C -1.1882 -0.1737 -0.7615
H -1.4594 1.2126 -3.3231
H 2.1280 -0.1410 -0.6894
H -0.5112 -0.9894 2.5861
H -0.5677 -0.4278 -1.6203
H 3.6509 -1.8700 0.2073
C -0.3536 0.5398 0.3250
H 1.1415 -2.6788 3.3497
S -2.6491 0.7426 -1.2879
C 0.3936 -1.1647 2.0255
C 2.7164 -1.6580 0.7096
H -1.5592 -1.0963 -0.3164
H -2.8496 2.2738 -3.0538
H -1.9548 1.3759 0.9619
C 1.8565 -0.6924 0.2008
N 2.4700 -2.3637 1.8152
N 0.8895 2.5938 -0.7771
O -1.1781 0.9702 1.3740
H -1.3316 2.5807 -2.1879

CSC[C@](O)(S)C#N, C4H7NOS2

Harmonic vibrations (cm^-1): 61, 106, 126, 157, 183, 213, 260, 308, 327, 358, 409, 431, 492, 560, 639, 723, 791, 854, 867, 955, 985, 1022, 1071, 1113, 1253, 1299, 1360, 1366, 1444, 1473, 1496, 2280, 2651, 3056, 3064, 3136, 3145, 3175, 3805
Zero-point energy: 281 kJ/mol
Entropy at 298.15 K (vibrations below 60 cm^-1 counted as 60): 411.7 J/(mol K)
Rotational constants (GHz): 2.242, 0.955, 0.837

15
C4H7NOS2
C 0.3249 -0.0763 0.9734
C -1.6860 1.2651 1.3094
C -0.6359 0.9274 0.3210
N -2.5126 1.5024 2.0828
H 0.6187 -2.6151 -0.4292
C 1.0493 -1.8362 -1.0544
O -1.2036 0.2979 -0.7991
H 0.7078 0.3618 1.8923
H 1.1682 1.9013 -0.7496
H -1.6836 0.9635 -1.3017
H 1.8808 -2.2538 -1.6170
H -0.2409 -0.9738 1.2254
S 1.7486 -0.5325 -0.0236
H 0.3011 -1.4417 -1.7322
S 0.1633 2.5100 -0.0975

CSC[C@H](O)C#N, C4H7NOS

Harmonic vibrations (cm^-1): 53, 108, 157, 184, 212, 243, 320, 414, 494, 576, 646, 696, 741, 836, 891, 981, 989, 1040, 1116, 1215, 1250, 1317, 1355, 1370, 1434, 1452, 1478, 1496, 2286, 3056, 3064, 3083, 3129, 3146, 3170, 3719
Zero-point energy: 285 kJ/mol
Entropy at 298.15 K (vibrations below 60 cm^-1 counted as 60): 377.0 J/(mol K)
Rotational constants (GHz): 2.837, 1.813, 1.300

14
C4H7NOS
C -0.4857 0.3006 -1.0236
C 2.0477 0.2456 0.1705
H 2.3912 -0.2892 -0.7120
N -0.2603 -2.0883 1.4969
S 0.7373 1.4023 -0.2816
H 2.8623 0.8563 0.5522
H -2.2679 -0.7980 -0.5423
H 0.0155 -0.4834 -1.5905
C -0.8006 -1.3003 0.8458
C -1.4666 -0.2882 -0.0073
O -2.0766 0.7074 0.7674
H -1.3656 1.2720 1.0998
H -1.0613 0.9165 -1.7125
H 1.7305 -0.4533 0.9371

C[Si](C)(C)[C@](O)(C#N)CCc1ccccc1, C13H19NOSi

Harmonic vibrations (cm^-1): 32, 45, 52, 56, 99, 111, 124, 143, 158, 162, 174, 180, 187, 206, 223, 250, 265, 314, 350, 371, 399, 409, 414, 478, 503, 557, 594, 628, 635, 663, 687, 705, 710, 716, 763, 766, 769, 779, 858, 868, 872, 873, 893, 922, 929, 957, 994, 1010, 1016, 1023, 1050, 1069, 1112, 1116, 1174, 1201, 1214, 1235, 1264, 1288, 1292, 1298, 1328, 1347, 1360, 1380, 1387, 1455, 1461, 1462, 1465, 1470, 1473, 1480, 1487, 1497, 1533, 1630, 1652, 2258, 3028, 3030, 3033, 3033, 3043, 3082, 3096, 3109, 3112, 3114, 3118, 3121, 3128, 3168, 3177, 3187, 3197, 3208, 3755
Zero-point energy: 760 kJ/mol
Entropy at 298.15 K (vibrations below 60 cm^-1 counted as 60): 582.4 J/(mol K)
Rotational constants (GHz): 0.908, 0.283, 0.269

35
C13H19NOSi
H -1.6008 -4.6226 -0.3722
C -1.9024 -2.5049 -0.2409
H 0.7479 0.6237 3.3169
C -1.0168 0.4479 0.7444
C 0.1491 1.4839 -1.1646
H 3.1172 2.1805 -0.6501
H -0.0135 3.3137 2.0383
H -2.3852 0.7958 -0.8819
C -2.1679 0.0012 -0.1665
H 3.5526 0.6326 0.0776
C -1.5655 -1.2616 -2.2682
C 3.2084 1.6432 0.2945
C 0.9328 3.3166 1.4962
H -0.9957 -2.4102 -3.9884
H -0.8409 -0.2976 1.5223
H 1.9486 -0.4244 2.5504
H 0.7864 3.8535 0.5582
H -1.3154 1.3745 1.2409
C -1.2486 -2.4417 -2.9379
C -1.2557 -3.6534 -2.2583
H 0.4231 -1.0823 -0.8309
H -3.0582 -0.1252 0.4526
H 3.9669 2.1453 0.8970
C 1.6892 0.6123 2.7664
N 0.0067 2.1596 -2.0953
C -1.5883 -3.6828 -0.9061
O 1.0002 -0.5528 -0.2684
C -1.8895 -1.2786 -0.9109
C 0.3360 0.6711 0.0475
H 2.4601 1.0258 3.4187
H 1.6511 3.8806 2.0938
Si 1.5809 1.5963 1.1885
H -1.0071 -4.5687 -2.7764
H -1.5501 -0.3181 -2.7988
H -2.1555 -2.5328 0.8117